**Conformers, computed (isolated molecules, atoms numbered as in the SMILES, hydrogens last, machine-learned potential, ±0.004 eV)**

O=C(N[C@H]1NC[C@H]2CCC[C@@H]2N1)N[C@@H](O)C[C@@H]1CCCCN1

conformer	shape	relative energy (eV)
1	O1-C2-N3-C4 0°; C2-N3-C4-N5 67°; O1-C2-N13-C14 -148°; C2-N13-C14-O15 119°; N13-C14-O15-H39 87°; N3 on C4 axial; C8 on C7 equatorial; C10 on C11 equatorial; C16 on C17 equatorial; hydrogen bond N3-H···N22 2.01 Å	0.000
2	O1-C2-N3-C4 12°; C2-N3-C4-N5 172°; O1-C2-N13-C14 11°; C2-N13-C14-O15 60°; N13-C14-O15-H39 -67°; hydrogen bond N12-H···O1 2.22 Å; hydrogen bond O15-H···O1 2.24 Å	0.101
3	O1-C2-N3-C4 -10°; C2-N3-C4-N5 69°; O1-C2-N13-C14 -8°; C2-N13-C14-O15 -50°; N13-C14-O15-H39 61°; N3 on C4 axial; C8 on C7 equatorial; C10 on C11 equatorial; C16 on C17 equatorial; hydrogen bond O15-H···O1 2.07 Å	0.134
4	O1-C2-N3-C4 -9°; C2-N3-C4-N5 172°; O1-C2-N13-C14 151°; C2-N13-C14-O15 168°; N13-C14-O15-H39 -51°; N3 on C4 axial; C8 on C7 equatorial; C10 on C11 equatorial; C16 on C17 axial	0.236

CP(C)C#C[C@]1(C)CCc2nnccc21

conformer	shape	relative energy (eV)
1	differs in other angles	0.000
2	differs in other angles	0.004
3	differs in other angles	0.022

COCC[C@H](O)[C@H](O)[N+](=O)[O-]

conformer	shape	relative energy (eV)
1	C1-O2-C3-C4 170°; O2-C3-C4-C5 -55°; C3-C4-C5-O6 53°; C4-C5-O6-H20 -31°; C4-C5-C7-O8 167°; hydrogen bond O6-H···O2 1.80 Å; hydrogen bond O8-H···O6 2.00 Å	0.000
2	C1-O2-C3-C4 177°; O2-C3-C4-C5 72°; C3-C4-C5-O6 49°; C4-C5-O6-H20 -90°; C4-C5-C7-O8 70°; hydrogen bond O6-H···O8 2.27 Å; hydrogen bond O8-H···O2 1.74 Å	0.007
3	C1-O2-C3-C4 177°; O2-C3-C4-C5 -65°; C3-C4-C5-O6 -66°; C4-C5-O6-H20 -62°; C4-C5-C7-O8 169°; hydrogen bond O6-H···O10 2.21 Å; hydrogen bond O8-H···O6 2.11 Å	0.016
4	C1-O2-C3-C4 178°; O2-C3-C4-C5 51°; C3-C4-C5-O6 -177°; C4-C5-O6-H20 -62°; C4-C5-C7-O8 170°; hydrogen bond O6-H···O10 2.23 Å; hydrogen bond O8-H···O6 2.10 Å	0.022
5	C1-O2-C3-C4 -176°; O2-C3-C4-C5 -66°; C3-C4-C5-O6 -168°; C4-C5-O6-H20 -65°; C4-C5-C7-O8 170°; hydrogen bond O6-H···O10 2.07 Å; hydrogen bond O8-H···O6 2.07 Å	0.071